Effects of one substituent, calculated (gas phase, 298.15 K, machine-learned potential, ±0.5 kcal/mol)

Bond dissociation enthalpy

substituent	molecule	product	bond dissociation enthalpy (kcal/mol)
azido	CC(=O)Nc1ccc(N=[N+]=[N-])cc1	CC(=O)Nc1[c]cc(N=[N+]=[N-])cc1 + [H]	113.2
benzyl	CC(=O)Nc1ccc(Cc2ccccc2)cc1	CC(=O)Nc1[c]cc(Cc2ccccc2)cc1 + [H]	112.7
isopropenyl	C=C(C)c1ccc(NC(C)=O)cc1	C=C(C)c1c[c]c(NC(C)=O)cc1 + [H]	112.7
ethyl	CCc1ccc(NC(C)=O)cc1	CCc1c[c]c(NC(C)=O)cc1 + [H]	112.7
fluoro	CC(=O)Nc1ccc(F)cc1	CC(=O)Nc1[c]cc(F)cc1 + [H]	113.2
hydroxymethyl	CC(=O)Nc1ccc(CO)cc1	CC(=O)Nc1[c]cc(CO)cc1 + [H]	112.7
tert-butyl	CC(=O)Nc1ccc(C(C)(C)C)cc1	CC(=O)Nc1[c]cc(C(C)(C)C)cc1 + [H]	112.6
cyano	CC(=O)Nc1ccc(C#N)cc1	CC(=O)Nc1[c]cc(C#N)cc1 + [H]	113.7

substituent	molecule	product	bond dissociation enthalpy (kcal/mol)
mercapto	O=CCCCCS	[CH2]C=O + [CH2]CCS	82.6
fluoro	O=CCCCCF	[CH2]C=O + [CH2]CCF	83.1
carbamoyl	NC(=O)CCCCC=O	[CH2]CCC(N)=O + [CH2]C=O	84.5
methoxycarbonyl	COC(=O)CCCCC=O	[CH2]CCC(=O)OC + [CH2]C=O	83.5
trifluoromethyl	O=CCCCCC(F)(F)F	[CH2]C=O + [CH2]CCC(F)(F)F	82.9
methylthio	CSCCCCC=O	[CH2]CCSC + [CH2]C=O	83.3
isopropyl	CC(C)CCCCC=O	[CH2]CCC(C)C + [CH2]C=O	82.7
H	CCCCC=O	[CH2]CC + [CH2]C=O	82.6

Deprotonation enthalpy

substituent	molecule	product	deprotonation enthalpy (kcal/mol)
cyanomethyl	N#CCCC(N)(C#N)C=O	N#CCCC([NH-])(C#N)C=O	350.0
H	CC(N)(C#N)C=O	CC([NH-])(C#N)C=O	362.0
2-oxopropyl	CC(=O)CCC(N)(C#N)C=O	CC(=O)CCC([NH-])(C#N)C=O	357.0
fluoromethyl	N#CC(N)(C=O)CCF	N#CC([NH-])(C=O)CCF	358.1
4-aminophenyl	N#CC(N)(C=O)Cc1ccc(N)cc1	N#CC([NH-])(C=O)Cc1ccc(N)cc1	361.4
4-cyanophenyl	N#Cc1ccc(CC(N)(C#N)C=O)cc1	N#Cc1ccc(CC([NH-])(C#N)C=O)cc1	353.2